Electron affinities of radicals, calculated (gas phase, 298.15 K, ±0.4 kcal/mol)

| radical | anion | electron affinity (kcal/mol) |
| --- | --- | --- |
| C#CC[N]CC=C | C#CC[N-]CC=C | 28.1 |
| C=Cc1ccc([S])nn1 | C=Cc1ccc([S-])nn1 | 67.9 |
| [C]#CCNCC=C | [C-]#CCNCC=C | 70.2 |